**Calculated conformers of OC[C@@H](Cc1ccc(F)cc1)c1cccs1 (isolated molecules, atoms numbered as in the SMILES, hydrogens last, ±0.4 kJ/mol)**

| conformer | shape | relative energy (kJ/mol) |
| --- | --- | --- |
| 1 | H17-O1-C2-C3 57°; O1-C2-C3-C4 176°; C2-C3-C4-C5 -175°; C3-C4-C5-C6 -94°; C2-C3-C12-C13 124° | 0.00 |
| 2 | H17-O1-C2-C3 -69°; O1-C2-C3-C4 -57°; C2-C3-C4-C5 -60°; C3-C4-C5-C6 -82°; C2-C3-C12-C13 102° | 1.23 |
| 3 | H17-O1-C2-C3 -76°; O1-C2-C3-C4 -59°; C2-C3-C4-C5 -170°; C3-C4-C5-C6 84°; C2-C3-C12-C13 117° | 2.75 |
| 4 | H17-O1-C2-C3 180°; O1-C2-C3-C4 61°; C2-C3-C4-C5 -174°; C3-C4-C5-C6 -92°; C2-C3-C12-C13 128° | 3.18 |
| 5 | H17-O1-C2-C3 -171°; O1-C2-C3-C4 -56°; C2-C3-C4-C5 -61°; C3-C4-C5-C6 99°; C2-C3-C12-C13 -61° | 7.56 |